# Computed conformers of C=C[C@@H]([SiH3])OC/C=C/OC(F)(F)F (isolated molecules, atoms numbered as in the SMILES, hydrogens last, machine-learned potential, ±0.1 kcal/mol)

conformer: shape | energy above the lowest (kcal/mol)
1: C1-C2-C3-Si4 109°; C2-C3-O5-C6 62°; C3-O5-C6-C7 66°; O5-C6-C7-C8 -114°; C7-C8-O9-C10 -166° | 0.00
2: C1-C2-C3-Si4 -103°; C2-C3-O5-C6 77°; C3-O5-C6-C7 74°; O5-C6-C7-C8 -118°; C7-C8-O9-C10 -163° | 0.28
3: C1-C2-C3-Si4 107°; C2-C3-O5-C6 68°; C3-O5-C6-C7 180°; O5-C6-C7-C8 0°; C7-C8-O9-C10 -164° | 0.88
4: C1-C2-C3-Si4 108°; C2-C3-O5-C6 69°; C3-O5-C6-C7 176°; O5-C6-C7-C8 119°; C7-C8-O9-C10 -171° | 1.18
5: C1-C2-C3-Si4 -113°; C2-C3-O5-C6 130°; C3-O5-C6-C7 -71°; O5-C6-C7-C8 119°; C7-C8-O9-C10 167° | 1.99